**Bond dissociation enthalpy by substituent, computed (gas phase, 298.15 K, from a machine-learned potential, ±0.03 eV)**

substituent: molecule | product | bond dissociation enthalpy (eV)
- bromo: COC(=O)CC(=O)Nc1cccc(Br)c1 | COC(=O)CC(=O)Nc1[c]c(Br)ccc1 + [H] | 4.978
- amino: COC(=O)CC(=O)Nc1cccc(N)c1 | COC(=O)CC(=O)Nc1[c]c(N)ccc1 + [H] | 4.933
- isopropyl: COC(=O)CC(=O)Nc1cccc(C(C)C)c1 | COC(=O)CC(=O)Nc1[c]c(C(C)C)ccc1 + [H] | 4.872
- hydroxy: COC(=O)CC(=O)Nc1cccc(O)c1 | COC(=O)CC(=O)Nc1[c]c(O)ccc1 + [H] | 4.926
- aminomethyl: COC(=O)CC(=O)Nc1cccc(CN)c1 | COC(=O)CC(=O)Nc1[c]c(CN)ccc1 + [H] | 4.883
- vinyl: C=Cc1cccc(NC(=O)CC(=O)OC)c1 | C=Cc1[c]c(NC(=O)CC(=O)OC)ccc1 + [H] | 4.880
- fluoro: COC(=O)CC(=O)Nc1cccc(F)c1 | COC(=O)CC(=O)Nc1[c]c(F)ccc1 + [H] | 5.014
- methylsulfonyl: COC(=O)CC(=O)Nc1cccc(S(C)(=O)=O)c1 | COC(=O)CC(=O)Nc1[c]c(S(C)(=O)=O)ccc1 + [H] | 5.000
- ethyl: CCc1cccc(NC(=O)CC(=O)OC)c1 | CCc1[c]c(NC(=O)CC(=O)OC)ccc1 + [H] | 4.906
- cyano: COC(=O)CC(=O)Nc1cccc(C#N)c1 | COC(=O)CC(=O)Nc1[c]c(C#N)ccc1 + [H] | 4.985
- hydroxymethyl: COC(=O)CC(=O)Nc1cccc(CO)c1 | COC(=O)CC(=O)Nc1[c]c(CO)ccc1 + [H] | 4.934
- dimethylamino: COC(=O)CC(=O)Nc1cccc(N(C)C)c1 | COC(=O)CC(=O)Nc1[c]c(N(C)C)ccc1 + [H] | 4.826
- carboxy: COC(=O)CC(=O)Nc1cccc(C(=O)O)c1 | COC(=O)CC(=O)Nc1[c]c(C(=O)O)ccc1 + [H] | 4.970
- acetyl: COC(=O)CC(=O)Nc1cccc(C(C)=O)c1 | COC(=O)CC(=O)Nc1[c]c(C(C)=O)ccc1 + [H] | 4.860
- ethynyl: C#Cc1cccc(NC(=O)CC(=O)OC)c1 | C#Cc1[c]c(NC(=O)CC(=O)OC)ccc1 + [H] | 4.977
- methoxycarbonyl: COC(=O)CC(=O)Nc1cccc(C(=O)OC)c1 | COC(=O)CC(=O)Nc1[c]c(C(=O)OC)ccc1 + [H] | 4.975
- methylthio: COC(=O)CC(=O)Nc1cccc(SC)c1 | COC(=O)CC(=O)Nc1[c]c(SC)ccc1 + [H] | 4.859
- methoxy: COC(=O)CC(=O)Nc1cccc(OC)c1 | COC(=O)CC(=O)Nc1[c]c(OC)ccc1 + [H] | 4.885
- acetamido: COC(=O)CC(=O)Nc1cccc(NC(C)=O)c1 | COC(=O)CC(=O)Nc1[c]c(NC(C)=O)ccc1 + [H] | 4.850
- trifluoromethyl: COC(=O)CC(=O)Nc1cccc(C(F)(F)F)c1 | COC(=O)CC(=O)Nc1[c]c(C(F)(F)F)ccc1 + [H] | 4.971
- cyclopropyl: COC(=O)CC(=O)Nc1cccc(C2CC2)c1 | COC(=O)CC(=O)Nc1[c]c(C2CC2)ccc1 + [H] | 4.876
- chloro: COC(=O)CC(=O)Nc1cccc(Cl)c1 | COC(=O)CC(=O)Nc1[c]c(Cl)ccc1 + [H] | 4.980
- nitro: COC(=O)CC(=O)Nc1cccc([N+](=O)[O-])c1 | COC(=O)CC(=O)Nc1[c]c([N+](=O)[O-])ccc1 + [H] | 5.048
- acetoxy: COC(=O)CC(=O)Nc1cccc(OC(C)=O)c1 | COC(=O)CC(=O)Nc1[c]c(OC(C)=O)ccc1 + [H] | 4.954
- methyl: COC(=O)CC(=O)Nc1cccc(C)c1 | COC(=O)CC(=O)Nc1[c]c(C)ccc1 + [H] | 4.908
- formyl: COC(=O)CC(=O)Nc1cccc(C=O)c1 | COC(=O)CC(=O)Nc1[c]c(C=O)ccc1 + [H] | 4.943
- mercapto: COC(=O)CC(=O)Nc1cccc(S)c1 | COC(=O)CC(=O)Nc1[c]c(S)ccc1 + [H] | 4.904
- tert-butyl: COC(=O)CC(=O)Nc1cccc(C(C)(C)C)c1 | COC(=O)CC(=O)Nc1[c]c(C(C)(C)C)ccc1 + [H] | 4.841
- carbamoyl: COC(=O)CC(=O)Nc1cccc(C(N)=O)c1 | COC(=O)CC(=O)Nc1[c]c(C(N)=O)ccc1 + [H] | 4.783
- H: COC(=O)CC(=O)Nc1ccccc1 | COC(=O)CC(=O)Nc1[c]cccc1 + [H] | 4.918